Heats of reaction (calculated, gas phase, 298.15 K, machine-learned potential, ±3 kJ/mol)

reaction: ΔH (kJ/mol), ΔG (kJ/mol)
CC(C)(C)C(CO)CCO + Cl (hydrogen chloride) = CC(C)(C)C(CO)CCCl + O (water): -23, -27
C=CC(CO)C(C)(C)C + Cl (hydrogen chloride) = CC(C)(C)C(CO)CCCl: -52, -6
C=C(CCCl)C(C)(C)C + O (water) = CC(C)(C)C(CO)CCCl: -24, 24
CC(C)(C)C(C=O)CCCl + [H][H] (hydrogen) = CC(C)(C)C(CO)CCCl: -63, -25
CC(C)(C)C (neopentane) + OCCCc1ccc(F)cc1 = CC(C)(C)C(CO)Cc1ccc(F)cc1 + C (methane): -1, 6
CC(C)(C)C(C=O)Cc1ccc(F)cc1 + [H][H] (hydrogen) = CC(C)(C)C(CO)Cc1ccc(F)cc1: -67, -29
C=C(Cc1ccc(F)cc1)C(C)(C)C + O (water) = CC(C)(C)C(CO)Cc1ccc(F)cc1: -27, 21
CC(C)(C)C(Cl)(CO)Cc1ccc(F)cc1 + Cl (hydrogen chloride) = CC(C)(C)C(CO)Cc1ccc(F)cc1 + ClCl (chlorine): 127, 121
C=C(CP(C)C)C(C)C + O (water) = CC(C)C(CO)CP(C)C: -24, 24
CC(C)C(CO)C(Cl)P(C)C + Cl (hydrogen chloride) = CC(C)C(CO)CP(C)C + ClCl (chlorine): 119, 115
CC (ethane) + CCC(CO)CP(C)C = CC(C)C(CO)CP(C)C + C (methane): -16, -13
CC(C)C(CO)CP(C)CCl + Cl (hydrogen chloride) = CC(C)C(CO)CP(C)C + ClCl (chlorine): 104, 102
C=C(Cc1ccc(C#N)cc1)C(C)C + O (water) = CC(C)C(CO)Cc1ccc(C#N)cc1: -24, 24
CC(C)C(CO)Cc1ccc(C(N)=O)cc1 = CC(C)C(CO)Cc1ccc(C#N)cc1 + O (water): 73, 27
CC(C)C(CO)Cc1ccc(C#N)cc1Cl + Cl (hydrogen chloride) = CC(C)C(CO)Cc1ccc(C#N)cc1 + ClCl (chlorine): 123, 121
CC(C)CCO + CCc1ccc(C#N)cc1 = CC(C)C(CO)Cc1ccc(C#N)cc1 + C (methane): -14, 2
CC (ethane) + CCC(CO)Cc1cccs1 = CC(C)C(CO)Cc1cccs1 + C (methane): -13, -6
CC(C)C(CO)Cc1sccc1Cl + Cl (hydrogen chloride) = CC(C)C(CO)Cc1cccs1 + ClCl (chlorine): 120, 119
CC(C)C(Cc1cccs1)C(O)Cl + Cl (hydrogen chloride) = CC(C)C(CO)Cc1cccs1 + ClCl (chlorine): 141, 138
CC(C)C(CO)Cc1cc([N+](=O)[O-])cs1 + O (water) = CC(C)C(CO)Cc1cccs1 + O[N+](=O)[O-] (nitric acid): 123, 120
CC(CCl)CC(CO)C(C)(C)C + Cl (hydrogen chloride) = CC(C)CC(CO)C(C)(C)C + ClCl (chlorine): 124, 120
CC(C)CC(C=O)C(C)(C)C + [H][H] (hydrogen) = CC(C)CC(CO)C(C)(C)C: -60, -21
C=C(CC(C)C)C(C)(C)C + O (water) = CC(C)CC(CO)C(C)(C)C: -20, 26
CC (ethane) + CC(C)CC(CO)C(C)C = CC(C)CC(CO)C(C)(C)C + C (methane): -12, -5
CC(C)CC(CO)C(=O)O + N (ammonia) = CC(C)CC(CO)C(N)=O + O (water): -7, -8
CC(C)CCC(N)=O + CCO (ethanol) = CC(C)CC(CO)C(N)=O + C (methane): -26, -13
C=C(CC(C)C)C(N)=O + O (water) = CC(C)CC(CO)C(N)=O: -36, 12
CC(CCl)CC(CO)C(N)=O + Cl (hydrogen chloride) = CC(C)CC(CO)C(N)=O + ClCl (chlorine): 121, 118
CC(C)(Cl)CC(CO)c1ccc(F)cc1 + Cl (hydrogen chloride) = CC(C)CC(CO)c1ccc(F)cc1 + ClCl (chlorine): 139, 133
CC(C)CC(CO)c1ccc(F)c(Cl)c1 + Cl (hydrogen chloride) = CC(C)CC(CO)c1ccc(F)cc1 + ClCl (chlorine): 113, 111
CC(C)CC(CO)c1ccc(F)cc1[N+](=O)[O-] + O (water) = CC(C)CC(CO)c1ccc(F)cc1 + O[N+](=O)[O-] (nitric acid): 113, 105
CCC(C)C + OCCc1ccc(F)cc1 = CC(C)CC(CO)c1ccc(F)cc1 + C (methane): -15, -3
CC(C)CC(S)C=O + [H][H] (hydrogen) = CC(C)CC(S)CO: -77, -40
CC(C)CC(S)C(O)Cl + Cl (hydrogen chloride) = CC(C)CC(S)CO + ClCl (chlorine): 137, 135
CC(C)CC(C)S + CO (methanol) = CC(C)CC(S)CO + C (methane): -29, -19
CC(C)CC(S)(Cl)CO + Cl (hydrogen chloride) = CC(C)CC(S)CO + ClCl (chlorine): 119, 114
CC(CO)C(O)C#N = CC(C=O)CO + C#N (hydrogen cyanide): 60, 13
O=CC(CO)CCl + Cl (hydrogen chloride) = CC(C=O)CO + ClCl (chlorine): 113, 111
CC=O (acetaldehyde) + CCCO (1-propanol) = CC(C=O)CO + C (methane): -22, -10
CC(CO)C(=O)O + O (water) = CC(C=O)CO + OO (hydrogen peroxide): 372, 366
CC(C)B(O)O + CO (methanol) = CC(CO)B(O)O + C (methane): -40, -30
C=C(C)B(O)O + O (water) = CC(CO)B(O)O: -34, 14
OCC(CCl)B(O)O + Cl (hydrogen chloride) = CC(CO)B(O)O + ClCl (chlorine): 121, 119
CC(Cl)(CO)B(O)O + Cl (hydrogen chloride) = CC(CO)B(O)O + ClCl (chlorine): 140, 135
CC(Cl)(CO)C(F)(F)F + Cl (hydrogen chloride) = CC(CO)C(F)(F)F + ClCl (chlorine): 118, 113
C=C(C)C(F)(F)F + O (water) = CC(CO)C(F)(F)F: -38, 9
CC(F)(F)F + CCCO (1-propanol) = CC(CO)C(F)(F)F + C (methane): -11, -4
CC(C=O)C(F)(F)F + [H][H] (hydrogen) = CC(CO)C(F)(F)F: -82, -44